Computed reaction enthalpies from bond strengths (gas phase, 298.15 K, bond dissociation enthalpies in kcal/mol, from a machine-learned potential, ±0.6 kcal/mol):

C=CC(SC#N)c1ccncc1 + chlorine (ClCl) -> Clc1ccncc1 + C=CC(Cl)SC#N; broken C-C in C=CC(SC#N)c1ccncc1 85.8, Cl-Cl in chlorine (ClCl) 57.8; formed C-Cl in Clc1ccncc1 96.0, C-Cl in C=CC(Cl)SC#N 65.3; ΔH 143.6 - 161.3 = -17.7 kcal/mol